## Conformers (calculated, gas phase, atoms numbered as in the SMILES, hydrogens last, from a machine-learned potential, ±0.1 kcal/mol)

### NC(=O)CC(=O)Nc1ncco1

conformer	shape	energy above the lowest (kcal/mol)
1	H13-N1-C2-O3 171°; N1-C2-C4-C5 15°; C2-C4-C5-O6 -7°; C4-C5-N7-C8 1°; C5-N7-C8-N9 4°; hydrogen bond N1-H···O6 1.93 Å	0.00
2	H13-N1-C2-O3 1°; N1-C2-C4-C5 131°; C2-C4-C5-O6 -142°; C4-C5-N7-C8 180°; C5-N7-C8-N9 163°; hydrogen bond N7-H···O3 1.91 Å	0.15
3	H13-N1-C2-O3 169°; N1-C2-C4-C5 44°; C2-C4-C5-O6 -55°; C4-C5-N7-C8 178°; C5-N7-C8-N9 -173°; hydrogen bond N1-H···O6 2.04 Å	0.96
4	H13-N1-C2-O3 -4°; N1-C2-C4-C5 -11°; C2-C4-C5-O6 6°; C4-C5-N7-C8 0°; C5-N7-C8-N9 174°; hydrogen bond N1-H···O6 1.92 Å	1.16

### CC(=O)N[C@H]1O[C@H]1C

conformer	shape	energy above the lowest (kcal/mol)
1	C1-C2-N4-C5 -175°; C2-N4-C5-O6 125°	0.00
2	C1-C2-N4-C5 -179°; C2-N4-C5-O6 -165°	0.39
3	C1-C2-N4-C5 0°; C2-N4-C5-O6 -158°	2.33

### C=CCOC(=O)[C@H](O)C(F)(F)F

conformer	shape	energy above the lowest (kcal/mol)
1	C1-C2-C3-O4 -115°; C2-C3-O4-C5 83°; C3-O4-C5-O6 6°; O4-C5-C7-O8 -164°; C5-C7-O8-H19 -19°; hydrogen bond O8-H···O6 2.07 Å	0.00
2	C1-C2-C3-O4 115°; C2-C3-O4-C5 79°; C3-O4-C5-O6 2°; O4-C5-C7-O8 -166°; C5-C7-O8-H19 -18°; hydrogen bond O8-H···O6 2.07 Å	0.04
3	C1-C2-C3-O4 124°; C2-C3-O4-C5 -178°; C3-O4-C5-O6 2°; O4-C5-C7-O8 -165°; C5-C7-O8-H19 -17°; hydrogen bond O8-H···O6 2.06 Å	0.12
4	C1-C2-C3-O4 -3°; C2-C3-O4-C5 175°; C3-O4-C5-O6 2°; O4-C5-C7-O8 -171°; C5-C7-O8-H19 -13°; hydrogen bond O8-H···O6 2.04 Å	0.16
5	C1-C2-C3-O4 -122°; C2-C3-O4-C5 -177°; C3-O4-C5-O6 2°; O4-C5-C7-O8 -168°; C5-C7-O8-H19 -16°; hydrogen bond O8-H···O6 2.06 Å	0.23